Computed positions (bohr), a relaxed molecule. Atoms in the order of the SMILES, hydrogens last

N1: at (-1.546, 5.552, 2.451)
C2: at (0.164, 4.193, 2.531)
C3: at (2.265, 2.391, 2.555)
C4: at (1.514, -0.090, 1.364)
C5: at (3.517, -1.663, 0.123)
C6: at (1.557, -0.324, -1.463)
C7: at (-0.314, -1.875, -2.869)
C8: at (-2.800, -1.979, -2.476)
C9: at (-4.206, -0.447, -0.575)
F10: at (-4.614, -1.839, 1.569)
F11: at (-6.522, 0.129, -1.519)
H12: at (3.841, 3.227, 1.526)
H13: at (2.876, 2.116, 4.502)
H14: at (0.039, -1.110, 2.345)
H15: at (3.357, -3.688, 0.293)
H16: at (5.425, -0.938, 0.094)
H17: at (2.251, 1.315, -2.477)
H18: at (0.461, -3.047, -4.361)
H19: at (-3.970, -3.233, -3.591)
H20: at (-3.292, 1.306, -0.022)

Bonds of each atom but hydrogen, with their lengths:
N1: C2 2.186
C2: N1 2.186, C3 2.768
C3: C2 2.768, C4 2.853, H12 2.059, H13 2.059
C4: C3 2.853, C5 2.833, C6 2.837, H14 2.044
C5: C4 2.833, C6 2.855, H15 2.038, H16 2.041
C6: C4 2.837, C5 2.855, C7 2.808, H17 2.048
C7: C6 2.808, C8 2.519, H18 2.049
C8: C7 2.519, C9 2.817, H19 2.046
C9: C8 2.817, F10 2.589, F11 2.566, H20 2.053
F10: C9 2.589
F11: C9 2.566

Double bond: C7=C8
Triple bond: N1#C2

C7=C8 Z: C6 and C9 on the same side

SMILES: N#CC[C@@H]1C[C@H]1/C=C\C(F)F